Bonds broken and formed, calculated (gas phase, 298.15 K, bond dissociation enthalpies in kcal/mol, ±0.6 kcal/mol)

CC(C)(C)c1ncc(OC(=O)c2ccc(CCO)cc2)cn1 + Cl -> CC(C)(C)c1ncc(OC(=O)c2ccc(C(Cl)CO)cc2)cn1 + [H][H]: ΔH 14.5 kcal/mol
  broken: C-H in CC(C)(C)c1ncc(OC(=O)c2ccc(CCO)cc2)cn1 89.4, Cl-H in Cl 103.0
  formed: C-Cl in CC(C)(C)c1ncc(OC(=O)c2ccc(C(Cl)CO)cc2)cn1 73.8, H-H in [H][H] 104.1

CC(C)(C)c1ncn[nH]1 + Br -> CC(C)(C)Br + c1nc[nH]n1: ΔH 5.8 kcal/mol
  broken: C-C in CC(C)(C)c1ncn[nH]1 108.2, Br-H in Br 87.2
  formed: C-Br in CC(C)(C)Br 71.1, C-H in c1nc[nH]n1 118.5